Vibrations (computed, isolated molecules, harmonic)

CCO[C@H]1C[C@@H](Cl)CC[C@H]([N+](=O)[O-])[C@H]1OC, C10H18ClNO4

Harmonic vibrations (cm^-1): 42, 53, 58, 62, 69, 84, 103, 168, 179, 192, 209, 230, 244, 254, 266, 283, 298, 327, 389, 402, 424, 452, 477, 543, 610, 640, 721, 762, 788, 822, 832, 862, 901, 918, 947, 958, 973, 1023, 1052, 1060, 1073, 1118, 1142, 1150, 1153, 1164, 1178, 1189, 1191, 1208, 1232, 1252, 1268, 1293, 1300, 1310, 1326, 1329, 1352, 1372, 1387, 1389, 1395, 1409, 1409, 1416, 1434, 1447, 1478, 1483, 1493, 1495, 1502, 1504, 1508, 1513, 1542, 1615, 2996, 3003, 3004, 3021, 3042, 3049, 3059, 3066, 3066, 3069, 3073, 3095, 3115, 3123, 3129, 3135, 3148, 3151
Zero-point energy: 180.2 kcal/mol
Entropy at 298.15 K (vibrations below 60 cm^-1 counted as 60): 559.8 J/(mol K)
Rotational constants (GHz): 0.541, 0.347, 0.284

CSC(=O)CCC(=O)B(O)O, C5H9BO4S

Harmonic vibrations (cm^-1): 21, 48, 75, 97, 106, 110, 161, 201, 212, 278, 325, 342, 403, 481, 506, 519, 562, 598, 655, 674, 691, 730, 749, 913, 942, 983, 984, 1024, 1039, 1057, 1068, 1140, 1208, 1245, 1348, 1356, 1378, 1418, 1461, 1465, 1469, 1479, 1481, 1705, 1720, 3038, 3062, 3065, 3100, 3116, 3166, 3168, 3780, 3847
Zero-point energy: 94.0 kcal/mol
Entropy at 298.15 K (vibrations below 60 cm^-1 counted as 60): 471.4 J/(mol K)
Rotational constants (GHz): 1.652, 0.528, 0.500